Proton affinities (calculated, gas phase, 298.15 K, from a machine-learned potential, ±0.5 kcal/mol)

**COC(C)CCC=O**

ion formed	atom	proton affinity (kcal/mol)
C[OH+]C(C)CCC=O	O	214.6

**COC(C)CCCO**

ion formed	atom	proton affinity (kcal/mol)
C[OH+]C(C)CCCO	O	217.7

**COC(C)CCCl**

ion formed	atom	proton affinity (kcal/mol)
C[OH+]C(C)CCCl	O	201.6

**COC(C)CCN(C)C**

ion formed	atom	proton affinity (kcal/mol)
COC(C)CC[NH+](C)C	N	241.2

**COC(C)CCNC(C)=O**

ion formed	atom	proton affinity (kcal/mol)
COC(C)CCNC(C)=[OH+]	O	227.8

**COC(C)CCS(C)(=O)=O**

ion formed	atom	proton affinity (kcal/mol)
C[OH+]C(C)CCS(C)(=O)=O	O	215.0